**Reaction enthalpies from bond strengths, calculated (gas phase, 298.15 K, bond dissociation enthalpies in kcal/mol, ±0.5 kcal/mol)**

CCC1CCC1=O + OO -> O + O=C1CCC1CCO; broken H-C in CCC1CCC1=O 101.5, O-O in OO 50.1; formed H-O in O 118.6, C-O in O=C1CCC1CCO 96.5; ΔH 151.6 - 215.1 = -63.5 kcal/mol